Computed conformers of O=CC1CCN(S)CC1 (gas phase, atoms numbered as in the SMILES, hydrogens last, machine-learned potential, ±0.4 kJ/mol)

| conformer | shape | relative energy (kJ/mol) |
| --- | --- | --- |
| 1 | O1-C2-C3-C4 -3°; C5-N6-S7-H16 64°; C2 on C3 equatorial; S7 on N6 equatorial | 0.00 |
| 2 | O1-C2-C3-C4 -6°; C5-N6-S7-H16 -63°; C2 on C3 axial; S7 on N6 equatorial | 1.11 |
| 3 | O1-C2-C3-C4 130°; C5-N6-S7-H16 67°; C2 on C3 axial; S7 on N6 axial | 8.97 |
| 4 | O1-C2-C3-C4 1°; C5-N6-S7-H16 117°; C2 on C3 equatorial; S7 on N6 equatorial | 10.59 |
| 5 | O1-C2-C3-C4 133°; C5-N6-S7-H16 117°; C2 on C3 axial; S7 on N6 equatorial | 12.54 |